A molecule relaxed and distorted: computed positions (Å); atoms in the order of the SMILES, hydrogens last

# CC(=O)/C=C\C=C/[SiH3]

1.245 eV higher:
18
positions
C 2.821 2.068 -0.885
C 1.806 0.952 -0.909
O 1.800 0.119 -1.795
C 0.813 0.803 0.074
C -0.182 0.106 0.420
C -0.567 -1.014 -0.420
C -1.641 -1.792 -0.169
Si -2.863 -1.681 1.231
H 3.473 1.994 -1.749
H 3.409 2.013 0.032
H 2.311 3.032 -0.884
H 0.985 1.754 0.944
H -0.787 0.273 1.303
H 0.051 -1.202 -1.286
H -1.825 -2.587 -0.887
H -3.258 -3.049 1.615
H -4.071 -0.947 0.804
H -2.300 -1.000 2.414

Relaxed:
18
positions
C 2.821 2.068 -0.885
C 1.806 0.952 -0.909
O 1.800 0.119 -1.795
C 0.841 0.961 0.219
C -0.182 0.106 0.420
C -0.567 -1.014 -0.420
C -1.641 -1.792 -0.169
Si -2.863 -1.681 1.231
H 3.473 1.994 -1.749
H 3.409 2.013 0.032
H 2.311 3.032 -0.884
H 0.985 1.754 0.944
H -0.787 0.273 1.303
H 0.051 -1.202 -1.286
H -1.825 -2.587 -0.887
H -3.258 -3.049 1.615
H -4.071 -0.947 0.804
H -2.300 -1.000 2.414